Geometry, computed (gas phase, Å, at the energy minimum)

**CC[C@@H]1C[C@@H]([N+](=O)[O-])[C@H]2CO[C@H](Cl)C[C@H]2O1, C10H16ClNO4**

Rotational constants (GHz): 0.757, 0.362, 0.286

32
C10H16ClNO4
C 1.4630 3.4192 1.1642
C 0.9185 2.8191 -0.1250
C 0.4171 1.3985 0.0425
C 1.5294 0.4307 0.4218
C 1.1206 -1.0346 0.3742
N 0.4353 -1.4560 1.6531
O -0.2582 -0.6417 2.2462
O 0.6373 -2.6003 2.0235
C 0.2834 -1.3530 -0.8731
C -0.4133 -2.7078 -0.8427
O -1.5756 -2.6990 -0.0205
C -2.5344 -1.7758 -0.3930
Cl -3.2518 -2.1953 -2.0193
C -2.0044 -0.3547 -0.4186
C -0.7269 -0.2633 -1.2439
O -0.1444 1.0268 -1.2136
H 0.7284 3.3559 1.9672
H 2.3672 2.9126 1.4988
H 1.7112 4.4692 1.0220
H 1.6816 2.8292 -0.9061
H 0.0837 3.4170 -0.4916
H -0.3548 1.3842 0.8153
H 1.9229 0.6687 1.4092
H 2.3406 0.5539 -0.3006
H 1.9982 -1.6763 0.3679
H 1.0186 -1.3827 -1.6819
H 0.2278 -3.4779 -0.4214
H -0.6964 -2.9939 -1.8576
H -3.3599 -1.8921 0.2995
H -1.8169 -0.0819 0.6188
H -2.7549 0.3198 -0.8256
H -0.9931 -0.4186 -2.2898

**CC[C@@H]1C[C@H]([N+](=O)[O-])[C@@H]2CO[C@H](Cl)C[C@@H]2O1, C10H16ClNO4**

Rotational constants (GHz): 0.554, 0.426, 0.287

32
C10H16ClNO4
C -2.7291 -0.4234 2.3937
C -2.5700 -0.4976 0.8830
C -1.4194 0.3441 0.3730
C -1.3088 0.3089 -1.1467
C -0.0852 1.0963 -1.5623
N 0.1534 1.0397 -3.0495
O 0.9452 1.8550 -3.4979
O -0.4181 0.1811 -3.7009
C 1.1837 0.6312 -0.8521
C 1.6619 -0.7448 -1.2923
O 2.8538 -1.0921 -0.5941
C 2.6927 -1.1979 0.7753
Cl 1.7188 -2.6690 1.2073
C 2.1005 0.0544 1.4045
C 0.9071 0.6189 0.6546
O -0.2291 -0.1637 0.9595
H -1.8343 -0.7900 2.8912
H -3.5752 -1.0226 2.7246
H -2.9002 0.6045 2.7158
H -3.4823 -0.1594 0.3875
H -2.3961 -1.5291 0.5704
H -1.5527 1.3862 0.7055
H -1.2314 -0.7255 -1.4769
H -2.2035 0.7366 -1.5993
H -0.2230 2.1590 -1.3628
H 1.9804 1.3492 -1.0569
H 0.9018 -1.5073 -1.1134
H 1.9327 -0.7546 -2.3452
H 3.6765 -1.4068 1.1806
H 2.8915 0.8075 1.3901
H 1.8288 -0.1380 2.4400
H 0.7297 1.6493 0.9939